Computed geometry and vibrations (gas phase, Å, at the energy minimum)

**C=C/C=C(/C(=O)c1ccc([N+](=O)[O-])cc1)N(C)C, C13H14N2O3**

Frequencies (harmonic, cm-1): 29, 36, 48, 62, 68, 90, 123, 138, 179, 198, 214, 217, 236, 262, 283, 295, 348, 356, 390, 416, 421, 459, 469, 518, 543, 601, 635, 685, 703, 720, 745, 766, 799, 854, 859, 883, 891, 913, 939, 970, 995, 1006, 1024, 1035, 1038, 1077, 1114, 1119, 1126, 1133, 1178, 1193, 1209, 1250, 1280, 1295, 1307, 1322, 1343, 1386, 1402, 1433, 1443, 1454, 1478, 1491, 1501, 1513, 1526, 1530, 1586, 1623, 1645, 1650, 1671, 1701, 2996, 3017, 3084, 3090, 3120, 3132, 3148, 3173, 3187, 3207, 3211, 3236, 3237, 3246
Zero-point energy: 158.0 kcal/mol
Entropy at 298.15 K (vibrations below 60 cm^-1 counted as 60): 564.7 J/(mol K)
Rotational constants (GHz): 0.822, 0.200, 0.175

32
C=C/C=C(/C(=O)c1ccc([N+](=O)[O-])cc1)N(C)C
H 2.083 -2.374 0.331
N -5.207 -0.525 0.876
H 2.655 3.726 2.163
H 3.388 1.263 -1.238
O 0.431 -1.186 -2.019
N 2.623 -0.473 -0.349
C 2.113 1.976 1.108
H -4.382 -0.604 -1.643
H 3.120 -0.074 -2.377
C -1.481 -0.509 0.921
C -2.799 -0.512 1.363
C 1.880 3.184 1.642
O -5.405 -0.495 2.082
H 3.759 -2.198 -0.179
H -0.676 -0.492 1.641
H 2.474 -2.329 -1.399
O -6.081 -0.544 0.024
H 4.477 -0.128 -1.233
C -3.558 -0.580 -0.947
H -1.998 -0.647 -2.423
H 0.908 3.653 1.564
C 3.441 0.184 -1.362
C 1.090 1.210 0.431
C 2.732 -1.923 -0.417
H 3.091 1.519 1.189
H -3.047 -0.493 2.412
C -2.239 -0.595 -1.372
H 0.086 1.614 0.429
C 0.206 -0.608 -0.970
C -3.810 -0.538 0.417
C 1.319 0.046 -0.221
C -1.196 -0.547 -0.444

**O=[N+]([O-])/C=C(/O)C1CC1, C5H7NO3**

Frequencies (harmonic, cm-1): 44, 55, 183, 191, 277, 280, 359, 421, 430, 637, 662, 738, 755, 792, 802, 820, 844, 914, 948, 1040, 1058, 1089, 1092, 1148, 1216, 1219, 1240, 1283, 1356, 1389, 1457, 1471, 1508, 1570, 1688, 3161, 3164, 3232, 3252, 3262, 3278, 3821
Zero-point energy: 77.4 kcal/mol
Entropy at 298.15 K (vibrations below 60 cm^-1 counted as 60): 384.2 J/(mol K)
Rotational constants (GHz): 3.497, 1.015, 0.838

16
O=[N+]([O-])/C=C(/O)C1CC1
H 2.235 -0.426 0.928
O -2.067 1.384 -2.847
C 1.473 0.159 1.417
O 0.672 -1.538 -0.659
C -0.024 -0.379 -0.585
N -1.539 1.197 -1.755
H -0.784 -0.566 -2.567
H 0.530 -1.949 -1.516
H -0.385 1.220 0.803
H 0.255 -1.635 1.809
C 0.143 0.291 0.705
O -1.660 1.953 -0.796
H -0.198 -0.191 2.834
C 0.285 -0.566 1.947
C -0.750 0.007 -1.655
H 1.816 1.039 1.937